## Reaction energies, computed (gas phase, 298.15 K, machine-learned potential, ±3 kJ/mol)

reaction	type	reaction enthalpy (kJ/mol)	Gibbs energy of reaction (kJ/mol)
CSC=CC(C=O)CF + chlorine, ClCl → CSC=CC(C=O)C(F)Cl + hydrogen chloride, Cl	chlorination of a saturated carbon	-125.8	-122.5
CSC=CC(C=O)CF + water, O → CSC(O)CC(C=O)CF	addition of water to the C=C bond	-44.0	3.3
CSC=CC(C=O)CF + hydrogen, [H][H] → CSCCC(C=O)CF	hydrogenation of the C=C bond	-112.9	-74.4
CSC=CC(C=O)CF + hydrogen bromide, Br → CSCC(Br)C(C=O)CF	addition of hydrogen bromide to the C=C bond	-68.4	-17.1
CCc1c(F)ccnc1C(O)Br + chlorine, ClCl → CC(Cl)c1c(F)ccnc1C(O)Br + hydrogen chloride, Cl	chlorination of a saturated carbon	-114.4	-109.9
CCc1c(F)ccnc1C(O)Br → CCc1c(F)ccnc1C(=O)Br + hydrogen, [H][H]	loss of hydrogen from the alcohol	76.1	39.8
CCc1c(F)ccnc1C(O)Br + methane, C → ethane, CC + Cc1c(F)ccnc1C(O)Br	exchange of groups with methane	10.3	5.2
CCc1c(F)ccnc1C(O)Br + chlorine, ClCl → CCc1c(F)ccnc1C(O)(Cl)Br + hydrogen chloride, Cl	chlorination of a saturated carbon	-104.6	-98.3
NCc1cc2cccc(Br)c2[nH]1 + chlorine, ClCl → NC(Cl)c1cc2cccc(Br)c2[nH]1 + hydrogen chloride, Cl	chlorination of a saturated carbon	-139.9	-136.0
NCc1cc2cccc(Br)c2[nH]1 + chlorine, ClCl → NCc1cc2cc(Cl)cc(Br)c2[nH]1 + hydrogen chloride, Cl	chlorination of the aromatic ring	-121.0	-118.8
NCc1cc2cccc(Br)c2[nH]1 + methane, C → methylamine, CN + Cc1cc2cccc(Br)c2[nH]1	exchange of groups with methane	21.5	12.1
NCc1cc2cccc(Br)c2[nH]1 + nitric acid, O[N+](=O)[O-] → NCc1[nH]c2c(Br)cccc2c1[N+](=O)[O-] + water, O	nitration of the aromatic ring with nitric acid	-135.6	-128.6